Enthalpies of homolysis of O=[N+]([O-])CNCS, calculated (isolated molecules, 298.15 K, ±0.4 kcal/mol)

{"bond": "C-N", "radicals_formed": "O=[N+][O-] + [CH2]NCS", "enthalpy_of_homolysis_kcal_per_mol": 56.4}
{"bond": "C-S", "radicals_formed": "[CH2]NC[N+](=O)[O-] + [SH]", "enthalpy_of_homolysis_kcal_per_mol": 69.3}
{"bond": "C-N", "radicals_formed": "[NH]C[N+](=O)[O-] + [CH2]S", "enthalpy_of_homolysis_kcal_per_mol": 79.7}
{"bond": "C-H", "radicals_formed": "O=[N+]([O-])[CH]NCS + [H]", "enthalpy_of_homolysis_kcal_per_mol": 85.0}
{"bond": "C-N", "radicals_formed": "[CH2][N+](=O)[O-] + [NH]CS", "enthalpy_of_homolysis_kcal_per_mol": 86.7}
{"bond": "S-H", "radicals_formed": "O=[N+]([O-])CNC[S] + [H]", "enthalpy_of_homolysis_kcal_per_mol": 87.5}
{"bond": "C-H", "radicals_formed": "O=[N+]([O-])CN[CH]S + [H]", "enthalpy_of_homolysis_kcal_per_mol": 91.5}
{"bond": "N-H", "radicals_formed": "O=[N+]([O-])C[N]CS + [H]", "enthalpy_of_homolysis_kcal_per_mol": 101.4}